# Calculated bond lengths and angles (gas phase, atoms numbered as in the SMILES, hydrogens last)

## CS/C=C/C=N/P(C)C

| bond | length (Å) |
| --- | --- |
| C1-S2 | 1.801 |
| S2-C3 | 1.735 |
| C3=C4 | 1.344 |
| C4-C5 | 1.450 |
| C5=N6 | 1.280 |
| N6-P7 | 1.742 |
| P7-C8 | 1.830 |
| P7-C9 | 1.830 |

| angle | value (degrees) |
| --- | --- |
| C1-S2-C3 | 100.1 |
| S2-C3-C4 | 124.1 |
| C3-C4-C5 | 120.6 |
| C4-C5-N6 | 121.8 |
| C5-N6-P7 | 116.3 |
| N6-P7-C8 | 97.5 |
| N6-P7-C9 | 97.4 |
| C8-P7-C9 | 98.3 |

## CS/C=C/C=N\P(C)C

| bond | length (Å) |
| --- | --- |
| C1-S2 | 1.794 |
| S2-C3 | 1.726 |
| C3=C4 | 1.346 |
| C4-C5 | 1.456 |
| C5=N6 | 1.280 |
| N6-P7 | 1.730 |
| P7-C8 | 1.826 |
| P7-C9 | 1.838 |

| angle | value (degrees) |
| --- | --- |
| C1-S2-C3 | 101.7 |
| S2-C3-C4 | 128.4 |
| C3-C4-C5 | 120.3 |
| C4-C5-N6 | 127.8 |
| C5-N6-P7 | 121.2 |
| N6-P7-C8 | 97.6 |
| N6-P7-C9 | 99.5 |
| C8-P7-C9 | 98.5 |